Calculated deprotonation enthalpies (gas phase, 298.15 K, ±0.5 kcal/mol):

O=P(O)(O)OCO:

ion formed	atom	deprotonation enthalpy (kcal/mol)
O=P([O-])(O)OCO	O	322.5

CCc1ccc2c(CC)c[nH]c2c1:

ion formed	atom	deprotonation enthalpy (kcal/mol)
CCc1ccc2c(CC)c[n-]c2c1	N	350.3